Enthalpies of isomers of C13H15N (calculated, gas phase, 298.15 K, ±1 kJ/mol)

| isomer | ΔH relative to the lowest isomer listed (kJ/mol) |
| --- | --- |
| N#C[C@H]1CC[C@@H](Cc2ccccc2)C1 | 0.0 |
| N#C[C@H]1CC[C@H](Cc2ccccc2)C1 | 1.5 |